Distorted molecules, computed positions (Å) and forces (meV/Å, ±9). Atoms in the order of the SMILES, hydrogens last

## COC(C)(OC)OC(F)(F)F

Energy above the relaxed shape: 2232 meV

{"atoms": ["C", "O", "C", "C", "O", "C", "O", "C", "F", "F", "F", "H", "H", "H", "H", "H", "H", "H", "H", "H"],
 "positions": [[0.809, 0.347, 2.283], [0.906, -0.758, 1.601], [0.346, -0.175, 0.025], [0.505, -1.301, -0.969], [1.04, 0.972, -0.297], [0.759, 1.542, -1.568], [-1.046, 0.297, 0.127], [-2.064, -0.566, 0.177], [-3.143, 0.097, 0.573], [-2.346, -1.106, -1.018], [-1.87, -1.581, 1.019], [1.053, -0.21, 3.182], [-0.161, 0.825, 2.395], [1.57, 1.098, 2.089], [0.066, -1.048, -1.928], [1.57, -1.481, -1.084], [0.033, -2.201, -0.585], [-0.311, 1.683, -1.706], [1.16, 0.926, -2.373], [1.257, 2.506, -1.578]],
 "forces": [[835.0, 1973.0, 4495.0], [-2082.0, -1121.0, -8818.0], [114.0, -686.0, 408.0], [215.0, -124.0, 743.0], [-35.0, -1062.0, 1259.0], [-102.0, 19.0, -228.0], [1346.0, -308.0, 522.0], [-393.0, -493.0, 220.0], [106.0, 31.0, -59.0], [60.0, 93.0, 12.0], [69.0, 138.0, -80.0], [74.0, 1484.0, 1849.0], [-316.0, -119.0, -236.0], [114.0, 167.0, -152.0], [-52.0, 88.0, -14.0], [2.0, -24.0, 3.0], [21.0, -24.0, -31.0], [19.0, 0.0, 15.0], [2.0, -4.0, 36.0], [4.0, -26.0, 56.0]]}

## CO/C(CS(C)(=O)=O)=N/CNC(C)=O

Energy above the relaxed shape: 538 meV

{"atoms": ["C", "O", "C", "C", "S", "C", "O", "O", "N", "C", "N", "C", "C", "O", "H", "H", "H", "H", "H", "H", "H", "H", "H", "H", "H", "H", "H", "H"],
 "positions": [[3.692, 0.293, 0.25], [2.536, 0.076, 1.058], [1.405, 0.652, 0.631], [0.265, 0.246, 1.523], [-0.093, -1.501, 1.29], [-1.752, -1.615, 1.875], [-0.094, -1.755, -0.124], [0.746, -2.278, 2.151], [1.394, 1.4, -0.393], [0.153, 2.006, -0.842], [-0.576, 1.141, -1.741], [-1.697, 0.474, -1.365], [-2.193, -0.558, -2.339], [-2.268, 0.691, -0.304], [4.481, -0.277, 0.725], [3.513, -0.061, -0.763], [3.94, 1.352, 0.216], [0.532, 0.374, 2.57], [-0.65, 0.776, 1.274], [-2.024, -2.664, 1.77], [-2.508, -0.851, 1.137], [-1.776, -1.327, 2.923], [0.418, 2.918, -1.373], [-0.533, 2.265, -0.036], [-0.091, 0.817, -2.559], [-1.855, -1.529, -1.982], [-3.279, -0.541, -2.349], [-1.812, -0.399, -3.347]],
 "forces": [[-18.0, -3.0, -29.0], [-10.0, 9.0, -23.0], [12.0, -8.0, 34.0], [27.0, 2.0, 1.0], [-186.0, 119.0, -66.0], [-2096.0, 2082.0, -2047.0], [41.0, -13.0, -38.0], [-7.0, -20.0, 24.0], [17.0, 3.0, -18.0], [-24.0, 18.0, 19.0], [-14.0, -3.0, 20.0], [70.0, -21.0, -100.0], [-9.0, 26.0, -32.0], [-58.0, 67.0, 37.0], [11.0, 2.0, 6.0], [7.0, 8.0, 23.0], [-4.0, -4.0, 1.0], [5.0, 1.0, 1.0], [-4.0, -10.0, 2.0], [-87.0, 56.0, -80.0], [2394.0, -2351.0, 2266.0], [-74.0, 95.0, -35.0], [2.0, -13.0, 5.0], [5.0, 5.0, -6.0], [-7.0, -13.0, -4.0], [8.0, -23.0, 12.0], [7.0, -2.0, 1.0], [-11.0, -6.0, 24.0]]}

## C=C[C@@H](O)CC(=O)CCc1ccccc1

Energy above the relaxed shape: 347 meV

{"atoms": ["C", "C", "C", "O", "C", "C", "O", "C", "C", "C", "C", "C", "C", "C", "C", "H", "H", "H", "H", "H", "H", "H", "H", "H", "H", "H", "H", "H", "H", "H", "H"],
 "positions": [[-1.631, -3.119, -0.316], [-1.856, -2.209, -1.255], [-0.906, -1.177, -1.765], [-1.062, -1.085, -3.159], [-1.193, 0.18, -1.146], [-0.243, 1.219, -1.537], [0.542, 1.06, -2.47], [-0.097, 2.481, -0.731], [1.174, 2.462, 0.154], [1.198, 1.265, 1.034], [1.882, 0.103, 0.648], [1.851, -1.048, 1.419], [1.087, -1.049, 2.613], [0.456, 0.08, 3.032], [0.526, 1.234, 2.229], [-2.312, -3.848, 0.041], [-0.605, -3.183, 0.124], [-2.846, -2.154, -1.7], [0.099, -1.527, -1.456], [-0.393, -0.501, -3.472], [-2.183, 0.537, -1.414], [-1.162, 0.092, -0.054], [-0.053, 3.317, -1.43], [-0.987, 2.539, -0.097], [1.202, 3.38, 0.722], [2.05, 2.481, -0.484], [2.384, 0.084, -0.256], [2.323, -1.961, 1.09], [1.052, -1.946, 3.232], [-0.129, 0.083, 3.942], [-0.041, 2.139, 2.546]],
 "forces": [[2404.0, 365.0, 332.0], [-1173.0, 21.0, -309.0], [264.0, -315.0, 434.0], [-711.0, -1106.0, 11.0], [-399.0, -649.0, 974.0], [2349.0, 607.0, -1042.0], [-460.0, -94.0, 174.0], [-553.0, -93.0, 371.0], [-327.0, 94.0, -682.0], [611.0, -611.0, 115.0], [-777.0, -251.0, 1300.0], [-958.0, 206.0, 695.0], [1179.0, -1321.0, -407.0], [-458.0, 1177.0, -268.0], [-1318.0, 823.0, 1165.0], [-763.0, -290.0, 56.0], [-909.0, 58.0, -311.0], [-8.0, 13.0, -54.0], [-130.0, 444.0, -330.0], [807.0, 766.0, -265.0], [-373.0, -109.0, -33.0], [-112.0, 93.0, -6.0], [-91.0, 16.0, 126.0], [123.0, 433.0, 75.0], [-100.0, 220.0, 304.0], [86.0, -125.0, -211.0], [1019.0, 71.0, -1700.0], [162.0, 52.0, -24.0], [-20.0, 177.0, -261.0], [87.0, 66.0, -28.0], [549.0, -735.0, -199.0]]}

## CC#C[C@@](C)(N)C#N

Energy above the relaxed shape: 8276 meV

{"atoms": ["C", "C", "C", "C", "C", "N", "C", "N", "H", "H", "H", "H", "H", "H", "H", "H"],
 "positions": [[0.569, -0.094, -3.131], [0.502, -0.026, -1.661], [0.284, -0.117, -0.456], [-0.087, -0.271, 1.222], [-1.368, 0.874, 1.383], [-0.483, -1.504, 1.347], [1.18, 0.349, 1.613], [2.11, 0.814, 2.449], [0.698, -1.11, -3.325], [1.746, 0.484, -3.148], [0.117, 0.469, -3.589], [-1.584, 0.823, 2.474], [-1.925, 0.559, 0.718], [-1.248, 1.773, 1.213], [0.629, -2.006, 1.12], [-0.341, -1.594, 2.393]],
 "forces": [[13409.0, -6528.0, 10606.0], [-1777.0, -164.0, 1398.0], [-711.0, 145.0, 972.0], [712.0, 10393.0, -7496.0], [5893.0, -7205.0, 8535.0], [4385.0, -7116.0, 3324.0], [7050.0, 3056.0, 8728.0], [-7116.0, -3590.0, -6949.0], [-65.0, -1275.0, -1314.0], [-2796.0, -1929.0, -812.0], [-9184.0, 9678.0, -8428.0], [-766.0, -478.0, -942.0], [-6300.0, -3603.0, -5457.0], [2657.0, 8638.0, -1815.0], [-4237.0, 761.0, 373.0], [-1154.0, -784.0, -722.0]]}

## O=[N+]([O-])c1ccc(C2=CCC[C@@H]2C(F)(F)F)cc1

Energy above the relaxed shape: 873 meV

{"atoms": ["O", "N", "O", "C", "C", "C", "C", "C", "C", "C", "C", "C", "C", "F", "F", "F", "C", "C", "H", "H", "H", "H", "H", "H", "H", "H", "H", "H"],
 "positions": [[3.9, 0.402, -3.884], [3.986, 0.222, -2.678], [5.037, 0.144, -2.058], [2.739, 0.086, -1.92], [1.53, 0.152, -2.598], [0.356, 0.024, -1.874], [0.378, -0.174, -0.487], [-0.874, -0.346, 0.262], [-2.039, -0.788, -0.235], [-3.131, -0.843, 0.791], [-2.363, -0.693, 2.114], [-1.025, -0.03, 1.74], [-0.927, 1.535, 1.942], [-2.09, 2.051, 1.368], [-1.189, 1.725, 3.299], [0.055, 2.072, 1.577], [1.617, -0.218, 0.16], [2.803, -0.094, -0.549], [1.524, 0.312, -3.665], [-0.591, 0.102, -2.387], [-2.189, -1.073, -1.267], [-3.698, -1.772, 0.747], [-3.838, -0.025, 0.636], [-2.908, -0.127, 2.867], [-2.153, -1.678, 2.527], [-0.202, -0.41, 2.346], [1.664, -0.351, 1.231], [3.762, -0.134, -0.059]],
 "forces": [[-9.0, 0.0, 20.0], [33.0, -11.0, -16.0], [-13.0, 8.0, -1.0], [-26.0, 0.0, -14.0], [-3.0, -5.0, 30.0], [40.0, 24.0, -41.0], [-39.0, -11.0, -12.0], [-18.0, -186.0, 93.0], [4.0, 15.0, -33.0], [69.0, 11.0, 29.0], [-19.0, 499.0, 24.0], [965.0, 966.0, -328.0], [-10116.0, -6108.0, 3631.0], [1303.0, 347.0, -154.0], [1016.0, 458.0, -747.0], [6691.0, 4180.0, -2409.0], [28.0, 19.0, -16.0], [-19.0, 7.0, -19.0], [0.0, -3.0, 1.0], [-6.0, -9.0, 7.0], [-12.0, 1.0, -22.0], [-3.0, -17.0, 1.0], [3.0, 12.0, -5.0], [15.0, 1.0, -26.0], [74.0, 4.0, -8.0], [23.0, -168.0, -9.0], [-3.0, -33.0, 16.0], [23.0, -2.0, 8.0]]}

## OB(O)[C@@H]1CC[C@@H]([C@@H]2CO2)C1

Energy above the relaxed shape: 9520 meV

{"atoms": ["O", "B", "O", "C", "C", "C", "C", "C", "C", "O", "C", "H", "H", "H", "H", "H", "H", "H", "H", "H", "H", "H", "H", "H"],
 "positions": [[-0.984, -3.071, -0.305], [0.21, -2.166, -0.806], [1.203, -2.832, -0.499], [-0.103, -1.0, -1.396], [0.915, -0.153, -1.629], [1.088, 0.766, -0.261], [-0.371, 0.647, 0.372], [-0.75, 1.748, 1.182], [-0.441, 2.149, 2.491], [-1.893, 1.625, 2.01], [-0.98, 0.046, -0.604], [-0.889, -3.89, 0.09], [2.054, -2.224, -0.576], [-0.488, -1.063, -2.372], [0.926, 0.695, -2.538], [2.043, -0.62, -1.712], [1.277, 1.75, -0.384], [2.154, 0.485, 0.521], [-0.124, -0.19, 1.189], [-0.854, 2.465, 0.612], [0.034, 1.247, 3.17], [-0.636, 2.997, 3.04], [-1.513, 0.814, -1.173], [-2.06, -0.601, -0.284]],
 "forces": [[129.0, 5170.0, -2761.0], [-7616.0, -9128.0, 4885.0], [9661.0, -142.0, 1005.0], [-6180.0, 6974.0, -2579.0], [11226.0, 7360.0, -794.0], [1871.0, -3156.0, 1726.0], [10041.0, -2965.0, 9390.0], [-1637.0, -2994.0, 2053.0], [-117.0, -6388.0, 3431.0], [1850.0, 201.0, 946.0], [-11612.0, -6110.0, -5786.0], [1141.0, -2071.0, 976.0], [-2105.0, -2118.0, 75.0], [-1571.0, -1246.0, -1004.0], [-599.0, -2558.0, 2145.0], [-2454.0, 799.0, -318.0], [758.0, 3244.0, -1285.0], [-3431.0, 258.0, -2135.0], [-627.0, 1084.0, -1089.0], [-1269.0, 7624.0, -5619.0], [-1111.0, 2434.0, -1635.0], [228.0, 2253.0, 152.0], [488.0, -197.0, -1383.0], [2937.0, 1670.0, -400.0]]}